# Calculated tautomeric equilibria (isolated molecules, 298.15 K, ±0.6 kcal/mol)

tautomer A: tautomer B | ΔH (A to B) (kcal/mol) | ΔG (A to B) (kcal/mol)
O=C(O)C=C1C=CON1: O=C(O)Cc1ccon1 | -16.2 | -17.1
OC(O)=Cc1ccon1: O=C(O)Cc1ccon1 | -12.8 | -13.7
O=c1[nH]cnnc1C#CC1COc2ccccc2C1: Oc1ncnnc1C#CC1COc2ccccc2C1 | 1.0 | 1.2
O=c1nc[nH]nc1C#CC1COc2ccccc2C1: Oc1ncnnc1C#CC1COc2ccccc2C1 | 0.5 | 0.9